## Conformers, computed (gas phase, atoms numbered as in the SMILES, hydrogens last, machine-learned potential, ±0.4 kJ/mol)

### FC(F)(F)O[C@@]12CCC[C@@H]1CSCN2

conformer	shape	ΔE (kJ/mol)
1	F1-C2-O5-C6 43°; C2-O5-C6-C7 48°; O5 on C6 axial; C7 on C6 equatorial; C9 on C10 axial	0.00
2	F1-C2-O5-C6 -74°; C2-O5-C6-C7 -80°; O5 on C6 axial; C7 on C6 equatorial; C9 on C10 axial	8.41
3	F1-C2-O5-C6 160°; C2-O5-C6-C7 50°	14.20
4	F1-C2-O5-C6 -38°; C2-O5-C6-C7 -165°	21.10
5	F1-C2-O5-C6 -80°; C2-O5-C6-C7 -76°	24.18

### FC(F)(F)O[C@@]12CCCC[C@@H]1[C@@H](C(F)(F)F)CCC2

conformer	shape	ΔE (kJ/mol)
1	F1-C2-O5-C6 76°; C2-O5-C6-C7 80°; C11-C12-C13-F14 167°; O5 on C6 axial; C19 on C6 equatorial; C12 on C11 axial; O5 on C6 equatorial; C7 on C6 axial; C10 on C11 equatorial; C13 on C12 equatorial	0.00
2	F1-C2-O5-C6 167°; C2-O5-C6-C7 159°; C11-C12-C13-F14 -72°; O5 on C6 axial; C19 on C6 equatorial; C12 on C11 axial; O5 on C6 equatorial; C7 on C6 axial; C10 on C11 equatorial; C13 on C12 equatorial	1.22
3	F1-C2-O5-C6 85°; C2-O5-C6-C7 -169°; C11-C12-C13-F14 46°; O5 on C6 axial; C19 on C6 equatorial; C12 on C11 axial; O5 on C6 equatorial; C7 on C6 axial; C10 on C11 equatorial; C13 on C12 equatorial	8.08
4	F1-C2-O5-C6 161°; C2-O5-C6-C7 47°; C11-C12-C13-F14 64°	24.71

### FC(F)(F)O[C@@]12CCCC[C@H]1[C@H](C(F)(F)F)CCC2

conformer	shape	ΔE (kJ/mol)
1	F1-C2-O5-C6 59°; C2-O5-C6-C7 61°; C11-C12-C13-F14 -167°; O5 on C6 axial; C19 on C6 equatorial; C12 on C11 equatorial; O5 on C6 axial; C7 on C6 equatorial; C10 on C11 equatorial; C13 on C12 equatorial	0.00
2	F1-C2-O5-C6 161°; C2-O5-C6-C7 46°; C11-C12-C13-F14 -67°	23.63
3	F1-C2-O5-C6 37°; C2-O5-C6-C7 55°; C11-C12-C13-F14 70°	25.64

### FC(F)(F)O[C@@]12CCCO[C@@H]1CC2

conformer	shape	ΔE (kJ/mol)
1	F1-C2-O5-C6 39°; C2-O5-C6-C7 61°	0.00
2	F1-C2-O5-C6 -156°; C2-O5-C6-C7 87°	4.63
3	F1-C2-O5-C6 161°; C2-O5-C6-C7 53°; O5 on C6 equatorial; C13 on C6 axial; C12 on C11 axial	5.19
4	F1-C2-O5-C6 38°; C2-O5-C6-C7 -89°	8.03
5	F1-C2-O5-C6 -157°; C2-O5-C6-C7 91°	13.99

### FC(F)(F)O[C@@]12CCCO[C@H]1CC2

conformer	shape	ΔE (kJ/mol)
1	F1-C2-O5-C6 155°; C2-O5-C6-C7 63°; O5 on C6 axial; C13 on C6 equatorial; C12 on C11 equatorial	0.00
2	F1-C2-O5-C6 -152°; C2-O5-C6-C7 91°	16.18
3	F1-C2-O5-C6 -180°; C2-O5-C6-C7 -169°; O5 on C6 axial; C13 on C6 equatorial; C12 on C11 equatorial	23.29
4	F1-C2-O5-C6 -62°; C2-O5-C6-C7 -34°; O5 on C6 axial; C13 on C6 equatorial; C12 on C11 equatorial	27.66

### FC(F)(F)O[C@@]12CCCO[C@@H]1CCC2

conformer	shape	ΔE (kJ/mol)
1	F1-C2-O5-C6 42°; C2-O5-C6-C7 45°; O5 on C6 equatorial; C14 on C6 axial; C12 on C11 equatorial	0.00
2	F1-C2-O5-C6 -166°; C2-O5-C6-C7 -39°; O5 on C6 equatorial; C14 on C6 axial; C12 on C11 equatorial	2.11
3	F1-C2-O5-C6 43°; C2-O5-C6-C7 57°	10.72
4	F1-C2-O5-C6 162°; C2-O5-C6-C7 47°	12.33
5	F1-C2-O5-C6 73°; C2-O5-C6-C7 -174°; O5 on C6 equatorial; C14 on C6 axial; C12 on C11 equatorial	13.54